Calculated geometry (gas phase, Å, at the energy minimum)

23
C10H10O2S
C 0.97 -1.49 -0.30
C -1.07 2.14 2.92
C 0.74 -0.08 -2.48
C 1.25 -1.06 -1.66
C 0.06 -1.10 0.62
H -0.35 2.49 3.66
H -0.04 0.59 -2.16
H 2.96 -1.20 -4.74
C -1.13 0.64 2.91
C -0.97 -0.06 0.54
H -2.20 -0.98 2.06
O -1.11 0.74 -0.37
H 1.10 0.65 -4.53
H 0.09 -1.63 1.57
H -2.75 0.62 1.48
C 1.36 -0.05 -3.75
C 2.33 -1.00 -3.89
H 1.61 -2.30 0.02
C -1.89 0.01 1.76
H -2.06 2.54 3.15
S 2.50 -1.94 -2.47
H -0.80 2.51 1.92
O -0.58 -0.04 3.74

Structure: CC(=O)CC(=O)/C=C\c1cccs1

24
C9H12O3
H 2.97 0.95 -1.88
C 1.35 1.85 -0.82
H -1.81 1.23 1.62
O -0.37 -0.46 -0.50
H -2.58 1.61 0.10
O 2.57 -0.09 0.83
C -2.82 -0.42 0.72
O -3.88 -0.39 1.69
C -2.76 -1.26 1.91
C -0.70 0.64 -0.09
H 1.88 2.79 -0.85
C 2.04 0.65 -1.39
H 1.65 -2.18 -1.11
H 3.24 -1.78 -1.74
H 1.42 0.16 -2.13
C 2.62 -1.78 -0.84
C -2.02 0.84 0.62
C 2.42 -0.38 -0.33
H -2.98 -2.32 1.83
H -2.11 -0.97 2.73
H 3.07 -2.40 -0.07
H -3.09 -0.89 -0.21
H -0.26 2.77 0.15
C 0.14 1.84 -0.25

Structure: CC(=O)C/C=C\C(=O)C[C@H]1CO1

23
C8H9F3O3
C 0.04 1.47 -1.30
H 0.13 -0.64 -0.67
C -1.34 -1.41 3.99
H 0.54 1.55 -3.37
O -0.72 0.80 3.36
F 2.74 -1.59 -3.35
C -0.29 0.32 -0.43
F 3.50 0.43 -3.33
H 1.87 1.97 -2.26
C -1.08 0.50 0.63
H -1.45 1.49 0.84
H -0.64 -2.22 3.77
H -2.34 -1.82 3.89
C 2.39 -0.32 -3.44
H -2.55 -0.76 1.53
H -1.17 -1.06 5.01
C 1.04 1.29 -2.43
O -0.44 2.58 -1.17
F 1.90 -0.10 -4.66
H -1.01 -1.54 1.28
C -1.47 -0.59 1.57
C -1.13 -0.29 3.02
O 1.50 -0.06 -2.47

Structure: CC(=O)C/C=C/C(=O)COC(F)(F)F

23
C8H9F3O3
H 1.90 0.12 1.17
F -5.15 0.45 -0.86
C 4.22 -1.39 0.85
O -3.04 0.82 -0.59
H 0.22 -2.22 0.73
F -4.16 1.74 -2.28
O 2.42 -2.92 1.15
C 0.37 -1.19 0.45
C -4.20 1.36 -1.00
C -1.91 1.69 -0.67
H -2.04 2.53 0.00
C 1.78 -0.71 0.48
H -1.69 -0.92 0.13
H 4.52 -1.13 -0.16
H 2.07 -0.29 -0.49
C -0.71 -0.46 0.11
O 0.39 1.60 -0.31
H -1.78 2.06 -1.69
C -0.64 0.95 -0.28
H 4.36 -0.50 1.47
C 2.77 -1.80 0.86
H 4.83 -2.21 1.22
F -4.53 2.44 -0.28

Structure: CC(=O)C/C=C\C(=O)COC(F)(F)F

21
C7H9NO4
H -1.01 0.79 -1.88
H 0.80 0.09 0.51
C -0.89 -1.20 0.01
O 0.35 2.95 -2.13
H -1.74 -1.20 -0.68
O 3.04 0.72 -1.96
N 2.85 1.03 -0.80
H -0.34 -2.13 -0.19
H 1.76 2.24 0.51
O -0.97 -0.59 2.31
H -2.18 -3.29 1.27
C 1.94 2.19 -0.56
C -0.01 -0.02 -0.20
C 0.66 2.06 -1.37
C -0.19 0.87 -1.18
H -3.39 -2.02 1.19
H -2.65 -2.42 2.76
O 3.35 0.49 0.17
H 2.47 3.08 -0.90
C -2.47 -2.33 1.69
C -1.40 -1.30 1.44

Structure: CC(=O)C/C=C/C(=O)C[N+](=O)[O-]

19
C7H9ClO2
C 0.17 -1.65 0.87
H -1.29 2.79 -3.31
H 0.94 0.16 1.70
C 1.05 -0.42 0.79
H -0.54 -3.19 2.17
O -1.32 0.84 0.64
H 2.09 -0.77 0.76
H 0.87 -2.29 2.79
H -2.22 2.15 -1.24
C -0.64 1.01 -0.35
H 0.80 -0.20 -1.34
C -0.70 2.19 -2.63
O -0.30 -2.15 -0.13
H -0.72 -1.53 2.78
C -1.21 1.82 -1.45
C 0.75 0.41 -0.44
C -0.07 -2.22 2.24
H 1.47 1.22 -0.57
Cl 0.86 1.83 -3.26

Structure: CC(=O)CCC(=O)/C=C\Cl